**Conformers (computed, gas phase, atoms numbered as in the SMILES, hydrogens last, machine-learned potential, ±0.1 kcal/mol)**

**C=C(Cl)CO/C=C/C(C)C**

conformer	shape	ΔE (kcal/mol)
1	C1-C2-C4-O5 0°; C2-C4-O5-C6 -180°; C4-O5-C6-C7 0°; C6-C7-C8-C9 119°	0.00
2	C1-C2-C4-O5 -5°; C2-C4-O5-C6 -82°; C4-O5-C6-C7 6°; C6-C7-C8-C9 -121°	0.22
3	C1-C2-C4-O5 -4°; C2-C4-O5-C6 -78°; C4-O5-C6-C7 168°; C6-C7-C8-C9 -118°	1.09
4	C1-C2-C4-O5 117°; C2-C4-O5-C6 178°; C4-O5-C6-C7 0°; C6-C7-C8-C9 -121°	1.15
5	C1-C2-C4-O5 136°; C2-C4-O5-C6 -72°; C4-O5-C6-C7 -3°; C6-C7-C8-C9 -120°	1.51

**C=C(Cl)CO/C=C\C(C)C**

conformer	shape	ΔE (kcal/mol)
1	C1-C2-C4-O5 -3°; C2-C4-O5-C6 -79°; C4-O5-C6-C7 164°; C6-C7-C8-C9 114°	0.00
2	C1-C2-C4-O5 -124°; C2-C4-O5-C6 65°; C4-O5-C6-C7 -148°; C6-C7-C8-C9 120°	0.96
3	C1-C2-C4-O5 -1°; C2-C4-O5-C6 177°; C4-O5-C6-C7 166°; C6-C7-C8-C9 -115°	1.02
4	C1-C2-C4-O5 -116°; C2-C4-O5-C6 -96°; C4-O5-C6-C7 164°; C6-C7-C8-C9 126°	1.90
5	C1-C2-C4-O5 -118°; C2-C4-O5-C6 -160°; C4-O5-C6-C7 -164°; C6-C7-C8-C9 -108°	2.10